# Geometry, calculated (gas phase, Å, at the energy minimum)

23
C9H8F3NO2
F -1.946 0.982 1.926
C 0.255 1.194 0.355
C 0.090 -0.293 -2.000
N 1.354 2.260 2.155
C -0.057 -1.087 -3.138
F -1.401 2.705 3.084
O 0.216 -0.217 0.431
H -0.040 -0.616 -4.111
C -0.221 -2.459 -3.032
C -0.236 -3.048 -1.768
H -0.625 1.569 -0.174
F -0.717 0.749 3.677
C -0.091 -2.274 -0.629
H 1.159 1.542 -0.147
O 1.289 2.697 3.463
H -0.363 -4.117 -1.671
H -0.335 -3.065 -3.918
H 2.160 3.074 3.603
H 0.222 0.773 -2.109
C 0.071 -0.894 -0.746
C -0.956 1.534 2.631
C 0.275 1.705 1.759
H -0.102 -2.713 0.358
SMILES: O/N=C(/COc1ccccc1)C(F)(F)F

23
C9H8F3NO2
C -0.026 -1.240 -3.037
C 0.514 0.950 1.807
C -0.727 -2.160 -2.258
N 1.316 1.925 1.638
F 2.255 0.035 3.121
H -1.189 1.728 0.775
O -1.274 -0.349 0.820
H 0.121 1.334 -0.835
H 1.429 3.625 0.919
F 0.251 -0.683 3.451
C -0.827 -0.573 -0.457
H -0.960 -3.138 -2.653
H 0.287 -1.498 -4.038
C -1.126 -1.832 -0.974
H 0.815 0.730 -3.102
F 1.329 -1.253 1.673
C -0.126 0.355 -1.218
C -0.940 0.885 1.416
H -1.545 0.940 2.319
C 1.108 -0.246 2.519
C 0.269 0.008 -2.511
O 0.712 2.989 0.978
H -1.664 -2.533 -0.352
SMILES: O/N=C(\COc1ccccc1)C(F)(F)F